Enthalpies of isomers, computed (gas phase, 298.15 K, from a machine-learned potential, ±0.2 kcal/mol):

C14H26FNOS:

isomer: relative enthalpy (kcal/mol)
CC(C)(C)[C@@H]1CC[C@](F)([C@](C)(O)[C@@H]2CCNC2)S1: 1.9
CC(C)(C)[C@@H]1CC[C@@](F)([C@@](C)(O)[C@H]2CCNC2)S1: 0.0
CC(C)(C)[C@@H]1CC[C@](F)([C@@](C)(O)[C@H]2CCNC2)S1: 1.8
CC(C)(C)[C@@H]1CC[C@@](F)([C@@](C)(O)[C@@H]2CCNC2)S1: 1.5

C7H9NOS2:

CSC/C(=N\O)c1cccs1: 0.0
CSC/C(=N/O)c1cccs1: 0.0

C13H16F2:

FC(F)[C@@H]1CC[C@@H](Cc2ccccc2)C1: 0.0
FC(F)[C@@H]1CC[C@H](Cc2ccccc2)C1: 0.0